**Proton affinities (calculated, gas phase, 298.15 K, from a machine-learned potential, ±0.02 eV)**

OCN(O)c1cnoc1:

ion formed	atom	proton affinity (eV)
OCN(O)c1c[nH+]oc1	N	8.975
OC[NH+](O)c1cnoc1	N	8.640

CN(CCl)C(=O)CCc1ccccc1:

ion formed	atom	proton affinity (eV)
CN(CCl)C(=[OH+])CCc1ccccc1	O	9.386